## Computed bond lengths and angles (gas phase, atoms numbered as in the SMILES, hydrogens last)

### CC(=O)N/C=C\OS(C)(=O)=O

bond	length (Å)
C1-C2	1.505
C2=O3	1.213
C2-N4	1.377
N4-C5	1.381
C5=C6	1.331
C6-O7	1.410
O7-S8	1.592
S8-C9	1.752
S8=O10	1.430
S8=O11	1.421
C1-H12	1.089
C1-H13	1.085
C1-H14	1.088
N4-H15	1.008
C5-H16	1.079
C6-H17	1.075
C9-H18	1.085
C9-H19	1.085
C9-H20	1.087

angle	value (degrees)
C1-C2-O3	123.2
C1-C2-N4	114.6
O3-C2-N4	122.2
C2-N4-C5	121.1
N4-C5-C6	125.2
C5-C6-O7	121.6
C6-O7-S8	117.1
O7-S8-C9	97.4
O7-S8-O10	108.1
O7-S8-O11	109.9
C9-S8-O10	109.1
C9-S8-O11	110.5
O10-S8-O11	119.4

### OCCc1n[nH]c(/C=N/O)n1

bond	length (Å)
O1-C2	1.412
C2-C3	1.525
C3-C4	1.490
C4:N5	1.323
N5:N6	1.351
N6:C7	1.340
C7-C8	1.451
C8=N9	1.277
N9-O10	1.386
C7:N11	1.322
N11:C4	1.367
O1-H12	0.965
C2-H13	1.095
C2-H14	1.088
C3-H15	1.091
C3-H16	1.089
N6-H17	1.004
C8-H18	1.084
O10-H19	0.960

angle	value (degrees)
O1-C2-C3	112.4
C2-C3-C4	111.8
C3-C4-N5	123.3
C3-C4-N11	122.7
N5-C4-N11	114.0
C4-N5-N6	102.6
N5-N6-C7	110.5
N6-C7-C8	124.8
N6-C7-N11	109.6
C8-C7-N11	125.6
C7-C8-N9	118.2
C8-N9-O10	110.9
C7-N11-C4	103.3

### O=C(OCO)c1cccc([N+](=O)[O-])c1

bond	length (Å)
O1=C2	1.211
C2-O3	1.336
O3-C4	1.445
C4-O5	1.377
C2-C6	1.487
C6:C7	1.394
C7:C8	1.389
C8:C9	1.390
C9:C10	1.386
C10-N11	1.471
N11=O12	1.221
N11-O13	1.222
C10:C14	1.384
C14:C6	1.392
C4-H15	1.083
C4-H16	1.089
O5-H17	0.962
C7-H18	1.080
C8-H19	1.080
C9-H20	1.078
C14-H21	1.078

angle	value (degrees)
O1-C2-O3	123.5
O1-C2-C6	123.5
O3-C2-C6	113.0
C2-O3-C4	113.7
O3-C4-O5	112.2
C2-C6-C7	118.0
C2-C6-C14	121.5
C7-C6-C14	120.5
C6-C7-C8	120.2
C7-C8-C9	120.1
C8-C9-C10	118.5
C9-C10-N11	118.7
C9-C10-C14	122.7
N11-C10-C14	118.6

### OB(O)ON[C@H]1CCO[C@@H]2CCC[C@@H]21

bond	length (Å)
O1-B2	1.359
B2-O3	1.352
B2-O4	1.390
O4-N5	1.439
N5-C6	1.469
C6-C7	1.525
C7-C8	1.518
C8-O9	1.418
O9-C10	1.419
C10-C11	1.515
C11-C12	1.539
C12-C13	1.547
C13-C14	1.538
C14-C6	1.526
C14-C10	1.531
O1-H15	0.958
O3-H16	0.965
N5-H17	1.015
C6-H18	1.095
C7-H19	1.090
C7-H20	1.091
C8-H21	1.096
C8-H22	1.088
C10-H23	1.096
C11-H24	1.088
C11-H25	1.091
C12-H26	1.088
C12-H27	1.087
C13-H28	1.089
C13-H29	1.089
C14-H30	1.096

angle	value (degrees)
O1-B2-O3	119.9
O1-B2-O4	117.6
O3-B2-O4	122.5
B2-O4-N5	112.4
O4-N5-C6	107.8
N5-C6-C7	110.0
N5-C6-C14	107.3
C7-C6-C14	111.1
C6-C7-C8	111.5
C7-C8-O9	110.9
C8-O9-C10	111.2
O9-C10-C11	107.5
O9-C10-C14	110.6
C11-C10-C14	103.1

### C#CC[Si](C)(C)OB(OC(F)(F)F)c1onnc1OC(F)(F)F

bond	length (Å)
C1#C2	1.208
C2-C3	1.455
C3-Si4	1.883
Si4-C5	1.848
Si4-C6	1.848
Si4-O7	1.657
O7-B8	1.328
B8-O9	1.383
O9-C10	1.348
C10-F11	1.333
C10-F12	1.321
C10-F13	1.330
B8-C14	1.564
C14:O15	1.342
O15:N16	1.419
N16:N17	1.257
N17:C18	1.367
C18-O19	1.359
O19-C20	1.363
C20-F21	1.326
C20-F22	1.313
C20-F23	1.330
C18:C14	1.360
C1-H24	1.062
C3-H25	1.092
C3-H26	1.092
C5-H27	1.090
C5-H28	1.089
C5-H29	1.092
C6-H30	1.090
C6-H31	1.090
C6-H32	1.091

angle	value (degrees)
C1-C2-C3	174.5
C2-C3-Si4	108.6
C3-Si4-C5	110.2
C3-Si4-C6	111.7
C3-Si4-O7	104.1
C5-Si4-C6	112.8
C5-Si4-O7	111.1
C6-Si4-O7	106.5
Si4-O7-B8	144.3
O7-B8-O9	122.8
O7-B8-C14	123.7
O9-B8-C14	113.2
B8-O9-C10	122.4
O9-C10-F11	112.1